**Dissociation curves, calculated (isolated molecules, molecules kept rigid in the shapes that they have in contact, zero with the same shapes far apart, from a machine-learned potential, ±0.1 kcal/mol)**

**FC(F)CO[SiH3] and acetic acid (CC(=O)O), O···H**

distance (Å)  interaction energy (kcal/mol)
1.50          -3.0
1.70          -7.3
1.90          -8.2
2.10          -7.7
2.30          -6.7
2.60          -5.1
2.90          -3.8
3.40          -2.3
3.90          -1.4
4.90          -0.6
5.90          -0.3
7.90          -0.1

**O=C1OC[C@@H]1O and fluoroform (FC(F)F), O···C**

distance (Å)  interaction energy (kcal/mol)
2.65          -3.0
2.85          -5.7
3.05          -6.3
3.25          -6.0
3.45          -5.2
3.75          -4.1
4.05          -3.0
4.55          -1.8
5.05          -1.1
6.05          -0.5
7.05          -0.2
9.05          -0.1